# Conformers, computed (isolated molecules, atoms numbered as in the SMILES, hydrogens last, machine-learned potential, ±0.004 eV)

## CC(C)(C)[C@H](O)Cc1cncc(Cl)c1N

conformer	shape	relative energy (eV)
1	C1-C2-C5-O6 -54°; C2-C5-O6-H26 69°; C2-C5-C7-C8 -163°; C5-C7-C8-C9 96°; C12-C14-N15-H31 -148°; hydrogen bond N15-H···O6 2.02 Å	0.000
2	C1-C2-C5-O6 -63°; C2-C5-O6-H26 55°; C2-C5-C7-C8 53°; C5-C7-C8-C9 -110°; C12-C14-N15-H31 153°; hydrogen bond N15-H···O6 1.90 Å	0.068
3	C1-C2-C5-O6 -56°; C2-C5-O6-H26 178°; C2-C5-C7-C8 -171°; C5-C7-C8-C9 -100°; C12-C14-N15-H31 -19°	0.077
4	C1-C2-C5-O6 -175°; C2-C5-O6-H26 170°; C2-C5-C7-C8 -169°; C5-C7-C8-C9 96°; C12-C14-N15-H31 22°	0.087
5	C1-C2-C5-O6 54°; C2-C5-O6-H26 147°; C2-C5-C7-C8 48°; C5-C7-C8-C9 -117°; C12-C14-N15-H31 154°; hydrogen bond N15-H···O6 1.90 Å	0.104

## CO[C@H]1C[C@H](N)CC[C@@H]1/N=C\[C@H]1CCc2ccoc2CC1

conformer	shape	relative energy (eV)
1	C1-O2-C3-C4 86°; C4-C5-N6-H29 -69°; C8-C9-N10-C11 144°; N10-C11-C12-C13 118°; O2 on C3 equatorial; N6 on C5 axial; N10 on C9 equatorial	0.000
2	C1-O2-C3-C4 84°; C4-C5-N6-H29 173°; C8-C9-N10-C11 144°; N10-C11-C12-C13 120°; O2 on C3 equatorial; N6 on C5 axial; N10 on C9 equatorial	0.000
3	C1-O2-C3-C4 87°; C4-C5-N6-H29 58°; C8-C9-N10-C11 141°; N10-C11-C12-C13 141°; O2 on C3 equatorial; N6 on C5 axial; N10 on C9 equatorial	0.005
4	C1-O2-C3-C4 87°; C4-C5-N6-H29 57°; C8-C9-N10-C11 145°; N10-C11-C12-C13 118°; O2 on C3 equatorial; N6 on C5 axial; N10 on C9 equatorial	0.017
5	C1-O2-C3-C4 83°; C4-C5-N6-H29 72°; C8-C9-N10-C11 146°; N10-C11-C12-C13 117°	0.064

## CO[C@H]1C[C@H](N)CC[C@@H]1/N=C\[C@@H]1CCc2ccoc2CC1

conformer	shape	relative energy (eV)
1	C1-O2-C3-C4 157°; C4-C5-N6-H29 178°; C8-C9-N10-C11 149°; N10-C11-C12-C13 -90°; O2 on C3 axial; N6 on C5 equatorial; N10 on C9 axial	0.000
2	C1-O2-C3-C4 66°; C4-C5-N6-H29 63°; C8-C9-N10-C11 151°; N10-C11-C12-C13 -100°; O2 on C3 axial; N6 on C5 equatorial; N10 on C9 axial	0.021
3	C1-O2-C3-C4 67°; C4-C5-N6-H29 62°; C8-C9-N10-C11 154°; N10-C11-C12-C13 -110°; O2 on C3 axial; N6 on C5 equatorial; N10 on C9 axial	0.023
4	C1-O2-C3-C4 135°; C4-C5-N6-H29 176°; C8-C9-N10-C11 119°; N10-C11-C12-C13 -147°; O2 on C3 equatorial; N6 on C5 axial; N10 on C9 equatorial	0.056
5	C1-O2-C3-C4 129°; C4-C5-N6-H29 -60°; C8-C9-N10-C11 131°; N10-C11-C12-C13 -81°; O2 on C3 equatorial; N6 on C5 axial; N10 on C9 equatorial	0.080

## CO[C@H]1C[C@@H](N)CC[C@H]1/N=C/[C@H]1CCc2ccoc2CC1

conformer	shape	relative energy (eV)
1	C1-O2-C3-C4 165°; C4-C5-N6-H29 179°; C8-C9-N10-C11 -127°; N10-C11-C12-C13 -8°; O2 on C3 equatorial; N6 on C5 equatorial; N10 on C9 axial	0.000
2	C1-O2-C3-C4 151°; C4-C5-N6-H29 53°; C8-C9-N10-C11 -117°; N10-C11-C12-C13 -120°; O2 on C3 axial; N6 on C5 axial; N10 on C9 equatorial; hydrogen bond N6-H···O2 2.12 Å	0.053
3	C1-O2-C3-C4 148°; C4-C5-N6-H29 52°; C8-C9-N10-C11 -119°; N10-C11-C12-C13 115°; O2 on C3 axial; N6 on C5 axial; N10 on C9 equatorial; hydrogen bond N6-H···O2 2.13 Å	0.068
4	C1-O2-C3-C4 149°; C4-C5-N6-H29 -70°; C8-C9-N10-C11 -116°; N10-C11-C12-C13 -143°; O2 on C3 axial; N6 on C5 axial; N10 on C9 equatorial; hydrogen bond N6-H···O2 2.15 Å	0.079
5	C1-O2-C3-C4 149°; C4-C5-N6-H29 52°; C8-C9-N10-C11 -102°; N10-C11-C12-C13 23°; O2 on C3 axial; N6 on C5 axial; N10 on C9 equatorial; hydrogen bond N6-H···O2 2.12 Å	0.092

## COC(=O)C(=O)CC(=O)c1ccc(N)cc1

conformer	shape	relative energy (eV)
1	C1-O2-C3-O4 -2°; O2-C3-C5-O6 26°; C3-C5-C7-C8 65°; C5-C7-C8-O9 3°; C7-C8-C10-C11 1°	0.000
2	C1-O2-C3-O4 -4°; O2-C3-C5-O6 156°; C3-C5-C7-C8 -60°; C5-C7-C8-O9 -3°; C7-C8-C10-C11 0°	0.062
3	C1-O2-C3-O4 3°; O2-C3-C5-O6 -156°; C3-C5-C7-C8 61°; C5-C7-C8-O9 1°; C7-C8-C10-C11 180°	0.063

## COC(=O)c1sccc1C(=O)OC1CCCCC1

conformer	shape	relative energy (eV)
1	C1-O2-C3-O4 -1°; O2-C3-C5-S6 -26°; C8-C9-C10-O11 -37°; C9-C10-O12-C13 175°; C10-O12-C13-C14 -78°; O12 on C13 equatorial	0.000
2	C1-O2-C3-O4 -5°; O2-C3-C5-S6 145°; C8-C9-C10-O11 -37°; C9-C10-O12-C13 179°; C10-O12-C13-C14 -80°; O12 on C13 equatorial	0.019
3	C1-O2-C3-O4 7°; O2-C3-C5-S6 -145°; C8-C9-C10-O11 -146°; C9-C10-O12-C13 -176°; C10-O12-C13-C14 -158°; O12 on C13 equatorial	0.045
4	C1-O2-C3-O4 7°; O2-C3-C5-S6 -137°; C8-C9-C10-O11 -153°; C9-C10-O12-C13 -177°; C10-O12-C13-C14 -158°; O12 on C13 equatorial	0.046
5	C1-O2-C3-O4 1°; O2-C3-C5-S6 24°; C8-C9-C10-O11 -128°; C9-C10-O12-C13 -178°; C10-O12-C13-C14 -155°; O12 on C13 equatorial	0.062